Conformers, computed (isolated molecules, atoms numbered as in the SMILES, hydrogens last, from a machine-learned potential, ±0.4 kJ/mol)

COC(=O)[C@H](O)[C@H](O)Cc1ccc([N+](=O)[O-])cc1:

| conformer | shape | energy above the lowest (kJ/mol) |
| --- | --- | --- |
| 1 | C1-O2-C3-O4 3°; O2-C3-C5-O6 -177°; C3-C5-O6-H23 -1°; C3-C5-C7-O8 180°; C5-C7-O8-H25 -51°; hydrogen bond O6-H···O4 2.04 Å; hydrogen bond O8-H···O6 2.25 Å | 0.00 |
| 2 | C1-O2-C3-O4 0°; O2-C3-C5-O6 178°; C3-C5-O6-H23 4°; C3-C5-C7-O8 -70°; C5-C7-O8-H25 50°; hydrogen bond O6-H···O4 2.02 Å | 3.74 |
| 3 | C1-O2-C3-O4 2°; O2-C3-C5-O6 -176°; C3-C5-O6-H23 4°; C3-C5-C7-O8 55°; C5-C7-O8-H25 57°; hydrogen bond O6-H···O4 2.01 Å | 5.51 |
| 4 | C1-O2-C3-O4 0°; O2-C3-C5-O6 -177°; C3-C5-O6-H23 -3°; C3-C5-C7-O8 176°; C5-C7-O8-H25 -47°; hydrogen bond O6-H···O4 2.06 Å; hydrogen bond O8-H···O6 2.22 Å | 5.64 |
| 5 | C1-O2-C3-O4 0°; O2-C3-C5-O6 -101°; C3-C5-O6-H23 -79°; C3-C5-C7-O8 59°; C5-C7-O8-H25 -49°; hydrogen bond O8-H···O4 1.96 Å | 9.50 |

CO[C@H]1C[C@H](SC[C@H]2CCN[C@@H](C#N)CCN2)S[C@H]1C(N)=O:

| conformer | shape | energy above the lowest (kJ/mol) |
| --- | --- | --- |
| 1 | C1-O2-C3-C4 89°; C4-C5-S6-C7 -67°; C5-S6-C7-C8 -99°; S6-C7-C8-C9 177°; S18-C19-C20-N21 10° | 0.00 |
| 2 | C1-O2-C3-C4 133°; C4-C5-S6-C7 103°; C5-S6-C7-C8 -72°; S6-C7-C8-C9 177°; S18-C19-C20-N21 8° | 1.66 |
| 3 | C1-O2-C3-C4 130°; C4-C5-S6-C7 -55°; C5-S6-C7-C8 99°; S6-C7-C8-C9 61°; S18-C19-C20-N21 6° | 4.31 |
| 4 | C1-O2-C3-C4 77°; C4-C5-S6-C7 62°; C5-S6-C7-C8 74°; S6-C7-C8-C9 168°; S18-C19-C20-N21 12° | 9.55 |
| 5 | C1-O2-C3-C4 167°; C4-C5-S6-C7 75°; C5-S6-C7-C8 162°; S6-C7-C8-C9 173°; S18-C19-C20-N21 30° | 17.69 |

CO[C@H]1C[C@H](SC[C@@H]2CCN[C@H](C#N)CCN2)S[C@H]1C(N)=O:

| conformer | shape | energy above the lowest (kJ/mol) |
| --- | --- | --- |
| 1 | C1-O2-C3-C4 88°; C4-C5-S6-C7 -63°; C5-S6-C7-C8 116°; S6-C7-C8-C9 67°; S18-C19-C20-N21 11° | 0.00 |
| 2 | C1-O2-C3-C4 125°; C4-C5-S6-C7 -62°; C5-S6-C7-C8 -134°; S6-C7-C8-C9 -170°; S18-C19-C20-N21 -47°; hydrogen bond N21-H···N14 2.09 Å | 4.86 |
| 3 | C1-O2-C3-C4 90°; C4-C5-S6-C7 78°; C5-S6-C7-C8 -147°; S6-C7-C8-C9 -173°; S18-C19-C20-N21 9° | 7.02 |
| 4 | C1-O2-C3-C4 81°; C4-C5-S6-C7 153°; C5-S6-C7-C8 -87°; S6-C7-C8-C9 66°; S18-C19-C20-N21 11° | 7.89 |
| 5 | C1-O2-C3-C4 166°; C4-C5-S6-C7 76°; C5-S6-C7-C8 -172°; S6-C7-C8-C9 -58°; S18-C19-C20-N21 31° | 18.06 |

CO[C@H]1C[C@H](SC[C@@H]2CCN[C@@H](C#N)CCN2)S[C@@H]1C(N)=O:

| conformer | shape | energy above the lowest (kJ/mol) |
| --- | --- | --- |
| 1 | C1-O2-C3-C4 169°; C4-C5-S6-C7 -179°; C5-S6-C7-C8 136°; S6-C7-C8-C9 175°; S18-C19-C20-N21 -60° | 0.00 |
| 2 | C1-O2-C3-C4 164°; C4-C5-S6-C7 57°; C5-S6-C7-C8 63°; S6-C7-C8-C9 -173°; S18-C19-C20-N21 15° | 8.43 |
| 3 | C1-O2-C3-C4 168°; C4-C5-S6-C7 -176°; C5-S6-C7-C8 -77°; S6-C7-C8-C9 -163°; S18-C19-C20-N21 -11°; hydrogen bond N17-H···N11 2.20 Å | 9.24 |
| 4 | C1-O2-C3-C4 169°; C4-C5-S6-C7 -71°; C5-S6-C7-C8 172°; S6-C7-C8-C9 -178°; S18-C19-C20-N21 84° | 16.57 |
| 5 | C1-O2-C3-C4 81°; C4-C5-S6-C7 75°; C5-S6-C7-C8 177°; S6-C7-C8-C9 -170°; S18-C19-C20-N21 -48° | 16.63 |